Isomers of C9H9N7O5S, computed (gas phase, 298.15 K, ±0.014 eV)

{"isomer": "CN[C@@H]1Oc2snnc2[C@@]1(O)NC(=O)c1nc([N+](=O)[O-])c[nH]1", "delta_h_relative_to_the_lowest_isomer_listed_ev": 0.000}
{"isomer": "CN[C@@H]1Oc2snnc2[C@]1(O)NC(=O)c1nc([N+](=O)[O-])c[nH]1", "delta_h_relative_to_the_lowest_isomer_listed_ev": 0.005}